Conformers (calculated, gas phase, atoms numbered as in the SMILES, hydrogens last, machine-learned potential, ±0.1 kcal/mol)

**C/C=C\[C@](C)(CBr)Nc1cnnc(C(F)(F)F)c1**

conformer	shape	ΔE (kcal/mol)
1	C2-C3-C4-C5 -166°; C3-C4-C6-Br7 -179°; C3-C4-N8-C9 -61°; C4-N8-C9-C10 -166°; N12-C13-C14-F15 176°	0.00
2	C2-C3-C4-C5 -165°; C3-C4-C6-Br7 -179°; C3-C4-N8-C9 -61°; C4-N8-C9-C10 15°; N12-C13-C14-F15 -52°	0.87
3	C2-C3-C4-C5 -74°; C3-C4-C6-Br7 -177°; C3-C4-N8-C9 66°; C4-N8-C9-C10 -24°; N12-C13-C14-F15 -58°	1.76
4	C2-C3-C4-C5 -150°; C3-C4-C6-Br7 -68°; C3-C4-N8-C9 -52°; C4-N8-C9-C10 -8°; N12-C13-C14-F15 61°	2.56
5	C2-C3-C4-C5 -74°; C3-C4-C6-Br7 59°; C3-C4-N8-C9 52°; C4-N8-C9-C10 -3°; N12-C13-C14-F15 -61°	2.86

**C/C=C/[C@]1([C@@H](C)CC2(C)CCCCC2)NCC[C@@H]1Br**

conformer	shape	ΔE (kcal/mol)
1	C2-C3-C4-C5 -47°; C3-C4-C5-C6 169°; C4-C5-C7-C8 143°; C5-C7-C8-C9 50°; C7 on C8 axial; C9 on C8 equatorial	0.00
2	C2-C3-C4-C5 -147°; C3-C4-C5-C6 60°; C4-C5-C7-C8 133°; C5-C7-C8-C9 57°; C7 on C8 equatorial; C9 on C8 axial	1.24
3	C2-C3-C4-C5 -23°; C3-C4-C5-C6 166°; C4-C5-C7-C8 165°; C5-C7-C8-C9 -35°; C7 on C8 equatorial; C9 on C8 axial	2.06
4	C2-C3-C4-C5 -142°; C3-C4-C5-C6 54°; C4-C5-C7-C8 160°; C5-C7-C8-C9 84°; C7 on C8 axial; C9 on C8 equatorial	2.25
5	C2-C3-C4-C5 25°; C3-C4-C5-C6 57°; C4-C5-C7-C8 163°; C5-C7-C8-C9 -41°; C7 on C8 equatorial; C9 on C8 axial	3.22